Conformers, calculated (gas phase, atoms numbered as in the SMILES, hydrogens last, ±0.4 kJ/mol):

**CC(=O)N[C@@]12CCN[C@@H](Cl)[C@]1(/C=N/O)[C@H](S(N)(=O)=O)CCS2**

conformer: shape | ΔE (kJ/mol)
- 1: C1-C2-N4-C5 -170°; C2-N4-C5-C6 54°; C9-C11-C12-N13 179°; C12-N13-O14-H34 -176°; C11-C15-S16-N17 150°; N4 on C5 equatorial; S22 on C5 axial; Cl10 on C9 equatorial; C12 on C11 axial; C15 on C11 equatorial; N4 on C5 axial; C6 on C5 equatorial; C9 on C11 axial; C12 on C11 equatorial; S16 on C15 equatorial; hydrogen bond N4-H···N13 1.97 Å | 0.00
- 2: C1-C2-N4-C5 -170°; C2-N4-C5-C6 54°; C9-C11-C12-N13 173°; C12-N13-O14-H34 -174°; C11-C15-S16-N17 -96°; N4 on C5 equatorial; S22 on C5 axial; Cl10 on C9 equatorial; C12 on C11 axial; C15 on C11 equatorial; N4 on C5 axial; C6 on C5 equatorial; C9 on C11 axial; C12 on C11 equatorial; S16 on C15 equatorial; hydrogen bond N4-H···N13 1.96 Å | 3.77
- 3: C1-C2-N4-C5 -171°; C2-N4-C5-C6 50°; C9-C11-C12-N13 -167°; C12-N13-O14-H34 -170°; C11-C15-S16-N17 -78°; hydrogen bond N4-H···N13 2.03 Å | 8.73
- 4: C1-C2-N4-C5 -174°; C2-N4-C5-C6 54°; C9-C11-C12-N13 172°; C12-N13-O14-H34 -177°; C11-C15-S16-N17 150°; N4 on C5 equatorial; S22 on C5 axial; Cl10 on C9 equatorial; C12 on C11 axial; C15 on C11 equatorial; N4 on C5 axial; C6 on C5 equatorial; C9 on C11 axial; C12 on C11 equatorial; S16 on C15 equatorial; hydrogen bond N4-H···N13 1.96 Å | 8.76
- 5: C1-C2-N4-C5 27°; C2-N4-C5-C6 57°; C9-C11-C12-N13 178°; C12-N13-O14-H34 -177°; C11-C15-S16-N17 -95°; N4 on C5 equatorial; S22 on C5 axial; Cl10 on C9 equatorial; C12 on C11 axial; C15 on C11 equatorial; N4 on C5 axial; C6 on C5 equatorial; C9 on C11 axial; C12 on C11 equatorial; S16 on C15 equatorial; hydrogen bond N4-H···N13 1.94 Å | 13.38

**CC(=O)N[C@]12CCNC[C@H]1CNCC2**

- 1: C1-C2-N4-C5 173°; C2-N4-C5-C6 -59°; N4 on C5 equatorial; C14 on C5 axial; C11 on C10 equatorial; N4 on C5 axial; C6 on C5 equatorial; C9 on C10 axial | 0.00
- 2: C1-C2-N4-C5 -176°; C2-N4-C5-C6 62°; N4 on C5 equatorial; C14 on C5 axial; C11 on C10 equatorial; N4 on C5 axial; C6 on C5 equatorial; C9 on C10 axial | 4.83
- 3: C1-C2-N4-C5 11°; C2-N4-C5-C6 64°; N4 on C5 equatorial; C14 on C5 axial; C11 on C10 equatorial; N4 on C5 axial; C6 on C5 equatorial; C9 on C10 axial | 20.47
- 4: C1-C2-N4-C5 9°; C2-N4-C5-C6 -58°; N4 on C5 equatorial; C14 on C5 axial; C11 on C10 equatorial; N4 on C5 axial; C6 on C5 equatorial; C9 on C10 axial | 21.60
- 5: C1-C2-N4-C5 -178°; C2-N4-C5-C6 -61° | 24.92

**CC(=O)N[C@@]12CCO[C@@H]1CCc1[nH]cnc12**

- 1: C1-C2-N4-C5 172°; C2-N4-C5-C6 -50° | 0.00
- 2: C1-C2-N4-C5 -168°; C2-N4-C5-C6 -179° | 7.38
- 3: C1-C2-N4-C5 -167°; C2-N4-C5-C6 -177° | 11.29
- 4: C1-C2-N4-C5 -170°; C2-N4-C5-C6 -176° | 14.54
- 5: C1-C2-N4-C5 -22°; C2-N4-C5-C6 62° | 19.43

**CC(=O)N[C@@]12CN[C@@H]1[C@@H]1SCN[C@H](C(C)=O)[C@@H]1C2**

- 1: C1-C2-N4-C5 174°; C2-N4-C5-C6 -165°; N12-C13-C14-C15 -171°; C8 on C9 equatorial; C14 on C13 equatorial; C18 on C17 axial | 0.00
- 2: C1-C2-N4-C5 -177°; C2-N4-C5-C6 -163°; N12-C13-C14-C15 -172°; C8 on C9 equatorial; C14 on C13 equatorial; C18 on C17 axial | 9.06
- 3: C1-C2-N4-C5 -179°; C2-N4-C5-C6 -162°; N12-C13-C14-C15 -171°; C8 on C9 equatorial; C14 on C13 equatorial; C18 on C17 axial | 9.11
- 4: C1-C2-N4-C5 179°; C2-N4-C5-C6 -152°; N12-C13-C14-C15 -12°; C8 on C9 equatorial; C14 on C13 equatorial; C18 on C17 axial | 13.94
- 5: C1-C2-N4-C5 -173°; C2-N4-C5-C6 69°; N12-C13-C14-C15 -19°; C8 on C9 equatorial; C14 on C13 equatorial; C18 on C17 axial | 17.05

**CC(=O)N[C@@]12CN[C@@H]1[C@@H]1SCN[C@H](C(C)=O)[C@H]1C2**

- 1: C1-C2-N4-C5 177°; C2-N4-C5-C6 -158°; N12-C13-C14-C15 77°; C8 on C9 equatorial; C14 on C13 equatorial; C18 on C17 equatorial | 0.00
- 2: C1-C2-N4-C5 179°; C2-N4-C5-C6 -156°; N12-C13-C14-C15 73°; C8 on C9 equatorial; C14 on C13 equatorial; C18 on C17 equatorial | 4.24
- 3: C1-C2-N4-C5 -174°; C2-N4-C5-C6 68°; N12-C13-C14-C15 139°; C8 on C9 equatorial; C14 on C13 equatorial; C18 on C17 equatorial | 5.25
- 4: C1-C2-N4-C5 180°; C2-N4-C5-C6 -53°; N12-C13-C14-C15 -32°; C8 on C9 equatorial; C14 on C13 equatorial; C18 on C17 equatorial | 6.64
- 5: C1-C2-N4-C5 179°; C2-N4-C5-C6 -157°; N12-C13-C14-C15 -35°; C8 on C9 equatorial; C14 on C13 equatorial; C18 on C17 equatorial | 15.32

**CC(=O)N[C@@]12CN[C@H]1[C@@H]1SCN[C@@H](C(C)=O)[C@@H]1C2**

- 1: C1-C2-N4-C5 -171°; C2-N4-C5-C6 84°; N12-C13-C14-C15 -79°; C8 on C9 axial; C14 on C13 equatorial; C18 on C17 equatorial | 0.00
- 2: C1-C2-N4-C5 -170°; C2-N4-C5-C6 86°; N12-C13-C14-C15 42°; C8 on C9 axial; C14 on C13 equatorial; C18 on C17 equatorial | 5.16
- 3: C1-C2-N4-C5 -169°; C2-N4-C5-C6 84°; N12-C13-C14-C15 -26° | 7.61
- 4: C1-C2-N4-C5 -168°; C2-N4-C5-C6 85°; N12-C13-C14-C15 154°; C8 on C9 axial; C14 on C13 equatorial; C18 on C17 equatorial | 15.49